## Isomers (computed, gas phase, 298.15 K)

### C19H21N3O2 (±0.3 kcal/mol)

| isomer | relative enthalpy (kcal/mol) |
| --- | --- |
| C[C@H]([C@H]1CCOCOC1)[C@H](C#N)/N=N/c1ccc2ccccc2c1 | 2.0 |
| C[C@H]([C@H]1CCOCOC1)[C@@H](C#N)/N=N/c1ccc2ccccc2c1 | 0.0 |

### C9H10F3NO (±0.6 kcal/mol)

| isomer | relative enthalpy (kcal/mol) |
| --- | --- |
| CN(/C=C/C(F)(F)F)Cc1ccco1 | 31.7 |
| CN(C)c1ccccc1OC(F)(F)F | 12.4 |
| COc1cccc(NCC(F)(F)F)c1 | 10.3 |
| N#CC[C@H]1CCC=C[C@@H]1OC(F)(F)F | 9.3 |
| CN(COC(F)(F)F)c1ccccc1 | 6.5 |
| OCCNc1cccc(C(F)(F)F)c1 | 3.4 |
| FC(F)(F)Oc1[nH]cc2c1CCCC2 | 2.3 |
| CC(C)c1cncc(OC(F)(F)F)c1 | 2.2 |
| FC(F)(F)OCCCc1ccncc1 | 0.8 |
| N[C@H](CO)c1ccc(C(F)(F)F)cc1 | 0.3 |
| Cc1cccc(CN)c1OC(F)(F)F | 0.1 |
| CC(C)c1ncccc1OC(F)(F)F | 0.0 |

### C14H25N (±0.2 kcal/mol)

| isomer | relative enthalpy (kcal/mol) |
| --- | --- |
| C=C(C(C)C)[C@]12CCCC[C@H]1NCCC2 | 1.5 |
| C=C(C(C)C)[C@]12CCCC[C@@H]1NCCC2 | 0.0 |

### C14H22F3NO (±0.8 kcal/mol)

| isomer | relative enthalpy (kcal/mol) |
| --- | --- |
| FC(F)(F)O[C@H]1CC[C@H]2NCCC[C@@H]3CCCC[C@@]321 | 10.6 |
| N[C@H]1CCC[C@H]2[C@H]3C[C@H](OC(F)(F)F)CC[C@H]3C[C@@H]21 | 0.0 |

### C7H13NO2 (±0.2 kcal/mol)

| isomer | relative enthalpy (kcal/mol) |
| --- | --- |
| CN(C)C[C@H](C=O)[C@H]1CO1 | 0.2 |
| CN(C)C[C@H](C=O)[C@@H]1CO1 | 0.0 |

### C9H4F4O (±0.6 kcal/mol)

| isomer | relative enthalpy (kcal/mol) |
| --- | --- |
| Fc1ccc2cc(C(F)(F)F)oc2c1 | 1.4 |
| Fc1cc2ccc(C(F)(F)F)cc2o1 | 0.0 |